Calculated vibrations of CP(C)[C@@H]1C=C(c2ccco2)C1, C10H13OP (isolated molecules, harmonic)

Vibrational wavenumbers, cm⁻¹: 44, 52, 64, 122, 145, 174, 184, 201, 249, 264, 303, 366, 439, 454, 497, 605, 624, 684, 699, 728, 750, 814, 822, 845, 872, 879, 879, 898, 907, 933, 951, 962, 970, 1009, 1025, 1087, 1104, 1105, 1190, 1193, 1204, 1226, 1250, 1275, 1315, 1329, 1333, 1428, 1464, 1465, 1476, 1478, 1484, 1516, 1585, 1692, 3026, 3032, 3043, 3052, 3108, 3112, 3121, 3124, 3125, 3206, 3258, 3269, 3291
Zero-point energy: 535 kJ/mol
Entropy at 298.15 K (vibrations below 60 cm^-1 counted as 60): 466.0 J/(mol K)
Rotational constants (GHz): 2.284, 0.375, 0.364